Tautomers, calculated (gas phase, 298.15 K, from a machine-learned potential, ±0.6 kcal/mol)

tautomer A                            tautomer B                            ΔH (A to B) (kcal/mol)  ΔG (A to B) (kcal/mol)  B at equilibrium (%)
C=CC(OC(O)=CN(C)C)Oc1ccccc1           C=CC(OC(=O)CN(C)C)Oc1ccccc1           -20.9                   -21.1                   >99
C=CC(OC(O)=CN(C)C)=[N+]([O-])O        C=CC(OC(=O)CN(C)C)[N+](=O)[O-]        -32.8                   -33.2                   >99
C=CC(OC(=O)CN(C)C)=[N+]([O-])O        C=CC(OC(=O)CN(C)C)[N+](=O)[O-]        -10.4                   -10.5                   >99
C=CC(OC(O)=CN(C)C)[N+](=O)[O-]        C=CC(OC(=O)CN(C)C)[N+](=O)[O-]        -20.9                   -21.2                   >99
C=CC(OC(O)=CN)C1CO1                   C=CC(OC(=O)CN)C1CO1                   -24.2                   -25.7                   >99
C=CC(OC(O)C=N)C1CO1                   C=CC(OC(=O)CN)C1CO1                   -21.3                   -22.2                   >99
C=CC(OC(O)=CO)c1ccc([N+](=O)[O-])cc1  C=CC(OC(=O)CO)c1ccc([N+](=O)[O-])cc1  -27.5                   -27.4                   >99
C=CC(OC(O)C=O)c1ccc([N+](=O)[O-])cc1  C=CC(OC(=O)CO)c1ccc([N+](=O)[O-])cc1  -17.2                   -17.1                   >99
C=CC(OC(O)=COC(=C)O)S(C)=O            C=CC(OC(=O)COC(C)=O)S(C)=O            -47.4                   -48.1                   >99
C=CC(OC(O)=COC(C)=O)S(C)=O            C=CC(OC(=O)COC(C)=O)S(C)=O            -23.5                   -23.9                   >99
C=CC(OC(=O)COC(=C)O)S(C)=O            C=CC(OC(=O)COC(C)=O)S(C)=O            -26.9                   -27.5                   >99
C=CC(OC(O)=COC(=C)O)c1ccc(C)cc1       C=CC(OC(=O)COC(C)=O)c1ccc(C)cc1       -51.2                   -51.7                   >99
C=CC(OC(O)=COC(C)=O)c1ccc(C)cc1       C=CC(OC(=O)COC(C)=O)c1ccc(C)cc1       -27.2                   -26.6                   >99
C=CC(OC(=O)COC(=C)O)c1ccc(C)cc1       C=CC(OC(=O)COC(C)=O)c1ccc(C)cc1       -26.7                   -27.6                   >99